Electron affinities of radicals, computed (gas phase, 298.15 K, from a machine-learned potential, ±1.9 kJ/mol)

| radical | anion | electron affinity (kJ/mol) |
| --- | --- | --- |
| [CH2]C(=O)NCN=NC | [CH2-]C(=O)NCN=NC | 162.6 |
| CN=NC[N]C(C)=O | CN=NC[N-]C(C)=O | 276.6 |